Calculated isomers of C9H17N6O2P (gas phase, 298.15 K, ±0.3 kcal/mol)

isomer: ΔH relative to the lowest isomer listed (kcal/mol)
- CP(C)c1ncnc(/C=N/OCN)c1OCNN: 0.0
- CP(C)c1ncnc(/C=N\OCN)c1OCNN: 0.0